Conformers, computed (gas phase, atoms numbered as in the SMILES, hydrogens last, ±0.1 kcal/mol)

C=C[C@@H](CC(=O)O)N/C=C\CN

| conformer | shape | energy above the lowest (kcal/mol) |
| --- | --- | --- |
| 1 | C1-C2-C3-C4 121°; C2-C3-C4-C5 -172°; C3-C4-C5-O6 144°; C4-C5-O7-H19 2°; C2-C3-N8-C9 70°; hydrogen bond N8-H···N12 2.06 Å | 0.00 |
| 2 | C1-C2-C3-C4 117°; C2-C3-C4-C5 -170°; C3-C4-C5-O6 13°; C4-C5-O7-H19 -178°; C2-C3-N8-C9 68°; hydrogen bond N8-H···N12 2.04 Å | 0.56 |
| 3 | C1-C2-C3-C4 -120°; C2-C3-C4-C5 -65°; C3-C4-C5-O6 -14°; C4-C5-O7-H19 178°; C2-C3-N8-C9 75°; hydrogen bond N8-H···N12 2.16 Å | 1.29 |
| 4 | C1-C2-C3-C4 118°; C2-C3-C4-C5 -172°; C3-C4-C5-O6 146°; C4-C5-O7-H19 2°; C2-C3-N8-C9 -54°; hydrogen bond N8-H···N12 2.04 Å | 1.40 |
| 5 | C1-C2-C3-C4 1°; C2-C3-C4-C5 -176°; C3-C4-C5-O6 8°; C4-C5-O7-H19 -179°; C2-C3-N8-C9 -67° | 2.53 |

COc1ccc([C@@H]2C[C@@H]2CF)cc1

| conformer | shape | energy above the lowest (kcal/mol) |
| --- | --- | --- |
| 1 | C1-O2-C3-C4 -1°; C5-C6-C7-C8 134°; C8-C9-C10-F11 -158° | 0.00 |
| 2 | C1-O2-C3-C4 0°; C5-C6-C7-C8 -33°; C8-C9-C10-F11 80° | 0.52 |
| 3 | C1-O2-C3-C4 -1°; C5-C6-C7-C8 -35°; C8-C9-C10-F11 -16° | 2.51 |